## Enthalpies of homolysis of CC(C)C1CC=CCC1 (computed, gas phase, 298.15 K, machine-learned potential, ±0.5 kcal/mol)

bond  radicals formed           enthalpy of homolysis (kcal/mol)
C-C   [CH3] + C[CH]C1CC=CCC1    87.1
C-C   C[CH]C + [CH]1CC=CCC1     85.5
C-H   [CH2]C(C)C1CC=CCC1 + [H]  101.2
C-H   C[C](C)C1CC=CCC1 + [H]    96.4
C-H   CC(C)[C]1CC=CCC1 + [H]    96.7
C-H   CC(C)C1[CH]C=CCC1 + [H]   84.3
C-H   CC(C)C1C[C]=CCC1 + [H]    109.2
C-H   CC(C)C1CC=[C]CC1 + [H]    109.6
C-H   CC(C)C1C[CH]C=CC1 + [H]   83.9
C-H   CC(C)C1[CH]CC=CC1 + [H]   98.5